Tautomers, computed (isolated molecules, 298.15 K, from a machine-learned potential, ±2 kJ/mol)

{"tautomer_a": "CC(=O)Oc1ccc(N)s1", "tautomer_b": "C=C(O)Oc1ccc(N)s1", "delta_h_a_to_b_kj_per_mol": 105, "delta_g_a_to_b_kj_per_mol": 107, "b_at_equilibrium": "<1"}
{"tautomer_a": "CC(=O)Oc1ccc(N)s1", "tautomer_b": "C=C(O)OC1=CCC(=N)S1", "delta_h_a_to_b_kj_per_mol": 124, "delta_g_a_to_b_kj_per_mol": 126, "b_at_equilibrium": "<1"}
{"tautomer_a": "CC(=O)Oc1ccc(N)s1", "tautomer_b": "CC(=O)OC1=CCC(=N)S1", "delta_h_a_to_b_kj_per_mol": 23, "delta_g_a_to_b_kj_per_mol": 24, "b_at_equilibrium": "<1"}
{"tautomer_a": "COc1cnc(C(C)C)cn1", "tautomer_b": "COC1=CNC(=C(C)C)C=N1", "delta_h_a_to_b_kj_per_mol": 126, "delta_g_a_to_b_kj_per_mol": 118, "b_at_equilibrium": "<1"}
{"tautomer_a": "CC(=O)NCCC(C)C(N)=O", "tautomer_b": "CC(O)=NCCC(C)=C(N)O", "delta_h_a_to_b_kj_per_mol": 156, "delta_g_a_to_b_kj_per_mol": 156, "b_at_equilibrium": "<1"}
{"tautomer_a": "CC(=O)NCCC(C)C(N)=O", "tautomer_b": "C=C(O)NCCC(C)C(=N)O", "delta_h_a_to_b_kj_per_mol": 176, "delta_g_a_to_b_kj_per_mol": 176, "b_at_equilibrium": "<1"}
{"tautomer_a": "CC(=O)NCCC(C)C(N)=O", "tautomer_b": "CC(=O)NCCC(C)=C(N)O", "delta_h_a_to_b_kj_per_mol": 110, "delta_g_a_to_b_kj_per_mol": 106, "b_at_equilibrium": "<1"}
{"tautomer_a": "CC(=O)NCCC(C)C(N)=O", "tautomer_b": "CC(=O)NCCC(C)C(=N)O", "delta_h_a_to_b_kj_per_mol": 63, "delta_g_a_to_b_kj_per_mol": 61, "b_at_equilibrium": "<1"}
{"tautomer_a": "CS(=O)(=O)CC(=O)Nc1cccc(C=O)c1", "tautomer_b": "CS(=O)(=O)C=C(O)Nc1cccc(C=O)c1", "delta_h_a_to_b_kj_per_mol": 61, "delta_g_a_to_b_kj_per_mol": 63, "b_at_equilibrium": "<1"}
{"tautomer_a": "CS(=O)(=O)CC(=O)Nc1cccc(C=O)c1", "tautomer_b": "CS(=O)(=O)CC(O)=Nc1cccc(C=O)c1", "delta_h_a_to_b_kj_per_mol": 54, "delta_g_a_to_b_kj_per_mol": 54, "b_at_equilibrium": "<1"}